## Calculated conformers of CC(=O)[C@@H]1CC[C@](F)(S(N)(=O)=O)Cc2ccccc21 (isolated molecules, atoms numbered as in the SMILES, hydrogens last, ±0.1 kcal/mol)

conformer: shape, energy above the lowest (kcal/mol)
1: C1-C2-C4-C5 166°; C6-C7-S9-N10 58°; C7-S9-N10-H28 -120°, 0.00
2: C1-C2-C4-C5 165°; C6-C7-S9-N10 64°; C7-S9-N10-H28 64°, 0.16
3: C1-C2-C4-C5 -158°; C6-C7-S9-N10 58°; C7-S9-N10-H28 110°, 1.42
4: C1-C2-C4-C5 -59°; C6-C7-S9-N10 61°; C7-S9-N10-H28 -126°, 1.70